Conformers (calculated, isolated molecules, atoms numbered as in the SMILES, hydrogens last, from a machine-learned potential, ±0.4 kJ/mol)

C1CC[C@@H]2[C@@H](C1)C[C@H]1O[C@@H]21:

conformer: shape | ΔE (kJ/mol)
1: C10 on C4 equatorial; C7 on C5 equatorial | 0.00
2: differs in other angles | 19.40

CC(=O)O[C@@H]1CCC[C@@H]1C(F)(F)F:

1: C1-C2-O4-C5 -179°; C2-O4-C5-C6 -84°; C8-C9-C10-F11 -172° | 0.00
2: C1-C2-O4-C5 180°; C2-O4-C5-C6 -83°; C8-C9-C10-F11 -171° | 0.31
3: C1-C2-O4-C5 -177°; C2-O4-C5-C6 -167°; C8-C9-C10-F11 -62° | 1.08
4: C1-C2-O4-C5 -179°; C2-O4-C5-C6 -80°; C8-C9-C10-F11 177° | 4.75
5: C1-C2-O4-C5 179°; C2-O4-C5-C6 -78°; C8-C9-C10-F11 54° | 6.97

CC(=O)O[C@@H]1CCC[C@H]1C(F)(F)F:

1: C1-C2-O4-C5 -179°; C2-O4-C5-C6 -82°; C8-C9-C10-F11 -58° | 0.00
2: C1-C2-O4-C5 180°; C2-O4-C5-C6 -81°; C8-C9-C10-F11 61° | 6.33
3: C1-C2-O4-C5 -179°; C2-O4-C5-C6 66°; C8-C9-C10-F11 -64° | 7.28
4: C1-C2-O4-C5 -6°; C2-O4-C5-C6 -94°; C8-C9-C10-F11 174° | 32.02
5: C1-C2-O4-C5 1°; C2-O4-C5-C6 -118°; C8-C9-C10-F11 55° | 32.24

O=CN(C[SiH3])Cc1cccs1:

1: O1-C2-N3-C4 0°; C2-N3-C4-Si5 -85°; C2-N3-C6-C7 117°; N3-C6-C7-C8 111° | 0.00
2: O1-C2-N3-C4 -1°; C2-N3-C4-Si5 100°; C2-N3-C6-C7 117°; N3-C6-C7-C8 125° | 0.73
3: O1-C2-N3-C4 1°; C2-N3-C4-Si5 -95°; C2-N3-C6-C7 -106°; N3-C6-C7-C8 32° | 3.14
4: O1-C2-N3-C4 175°; C2-N3-C4-Si5 125°; C2-N3-C6-C7 112°; N3-C6-C7-C8 117° | 3.16
5: O1-C2-N3-C4 -2°; C2-N3-C4-Si5 96°; C2-N3-C6-C7 111°; N3-C6-C7-C8 -49° | 3.51

C#CCC(O)(O)C[SiH3]:

1: C2-C3-C4-O5 68°; C3-C4-O5-H12 -176°; C3-C4-O6-H13 52°; C3-C4-C7-Si8 172° | 0.00
2: C2-C3-C4-O5 68°; C3-C4-O5-H12 -170°; C3-C4-O6-H13 49°; C3-C4-C7-Si8 -74° | 3.23
3: C2-C3-C4-O5 -66°; C3-C4-O5-H12 174°; C3-C4-O6-H13 66°; C3-C4-C7-Si8 172° | 5.02
4: C2-C3-C4-O5 -68°; C3-C4-O5-H12 173°; C3-C4-O6-H13 64°; C3-C4-C7-Si8 69° | 6.72
5: C2-C3-C4-O5 -63°; C3-C4-O5-H12 -53°; C3-C4-O6-H13 177°; C3-C4-C7-Si8 70° | 6.79

NCC1CCN(CN)CC1:

1: H11-N1-C2-C3 -69°; N1-C2-C3-C4 175°; C5-N6-C7-N8 -64°; N6-C7-N8-H22 60°; C2 on C3 equatorial; C7 on N6 equatorial | 0.00
2: H11-N1-C2-C3 61°; N1-C2-C3-C4 176°; C5-N6-C7-N8 -62°; N6-C7-N8-H22 -88°; C2 on C3 equatorial; C7 on N6 equatorial | 4.59
3: H11-N1-C2-C3 -169°; N1-C2-C3-C4 -61°; C5-N6-C7-N8 168°; N6-C7-N8-H22 -68°; C2 on C3 equatorial; C7 on N6 equatorial | 5.06
4: H11-N1-C2-C3 66°; N1-C2-C3-C4 -174°; C5-N6-C7-N8 168°; N6-C7-N8-H22 71°; C2 on C3 axial; C7 on N6 equatorial | 5.54
5: H11-N1-C2-C3 72°; N1-C2-C3-C4 -63°; C5-N6-C7-N8 -64°; N6-C7-N8-H22 61°; C2 on C3 axial; C7 on N6 equatorial | 9.17